Reaction thermochemistry (calculated, isolated molecules, 298.15 K, ±0.8 kcal/mol):

| reaction | type | reaction enthalpy (kcal/mol) | Gibbs energy of reaction (kcal/mol) |
| --- | --- | --- | --- |
| C=CC=CC(=O)Oc1ccccc1 + O[N+](=O)[O-] → C=CC=CC(=O)Oc1ccccc1[N+](=O)[O-] + O | nitration of the aromatic ring with nitric acid | -26.3 | -24.4 |
| C=CC=CC(=O)Oc1ccccc1 + C → C=C + CC=CC(=O)Oc1ccccc1 | exchange of groups with methane | 8.3 | 7.0 |